## Computed enthalpies of isomers (gas phase, 298.15 K)

### C12H19NO (±0.2 kcal/mol)

| isomer | relative enthalpy (kcal/mol) |
| --- | --- |
| C#C[C@H]1CC[C@@H]2[C@H](C1)NCC[C@@H]2OC | 8.3 |
| C#C[C@H]1CC[C@H]2[C@@H](C1)NCC[C@@H]2OC | 8.1 |
| C#C[C@H]1CC[C@@H]2[C@H](OC)CCN[C@H]2C1 | 7.5 |
| C#C[C@H]1CC[C@H]2[C@H](C1)NCC[C@@H]2OC | 0.0 |

### C8H14F5N3 (±0.3 kcal/mol)

| isomer | relative enthalpy (kcal/mol) |
| --- | --- |
| N[C@H]1CNC[C@H](C(F)(F)F)[C@@](N)(C(F)F)C1 | 1.8 |
| N[C@H]1CNC[C@H](C(F)(F)F)[C@](N)(C(F)F)C1 | 1.0 |
| N[C@H]1CNC[C@@H](C(F)(F)F)[C@](N)(C(F)F)C1 | 0.3 |
| N[C@H]1CNC[C@@H](C(F)(F)F)[C@@](N)(C(F)F)C1 | 0.0 |

### C6H12N2 (±0.18 kcal/mol)

| isomer | relative enthalpy (kcal/mol) |
| --- | --- |
| C=C/C(CCN)=N/C | 0.8 |
| C=C/C(CCN)=N\C | 0.0 |

### C9H12O2 (±0.2 kcal/mol)

| isomer | relative enthalpy (kcal/mol) |
| --- | --- |
| C#C[C@H]1CC[C@@H](COC)C1=O | 0.7 |
| C#C[C@H]1CC[C@H](COC)C1=O | 0.0 |

### C5H7N3O3 (±0.5 kcal/mol)

| isomer | relative enthalpy (kcal/mol) |
| --- | --- |
| CN(CC#N)C(=O)C[N+](=O)[O-] | 63.6 |
| O=C(O)OCCn1nccn1 | 0.0 |

### C12H11N (±0.2 kcal/mol)

| isomer | relative enthalpy (kcal/mol) |
| --- | --- |
| C1=C[C@H]2[C@@H](C=C1)[C@H]2c1ccncc1 | 2.4 |
| C1=C[C@H]2[C@@H](C=C1)[C@@H]2c1ccncc1 | 0.0 |

### C12H20 (±0.5 kcal/mol)

| isomer | relative enthalpy (kcal/mol) |
| --- | --- |
| C=CC[C@H]1C=CCC[C@@H]1C(C)C | 3.9 |
| C=C[C@H]1CCC=C[C@@H]1C(C)(C)C | 3.9 |
| C=C(C)[C@H]1CCC=C[C@@H]1C(C)C | 0.0 |

### C10H19F2N4O4PS (±0.3 kcal/mol)

| isomer | relative enthalpy (kcal/mol) |
| --- | --- |
| CP(C)[C@H](N(O)C(F)F)S(=O)(=O)C[C@](C)(CO)c1c[nH]nn1 | 0.5 |
| CP(C)[C@H](N(O)C(F)F)S(=O)(=O)C[C@@](C)(CO)c1c[nH]nn1 | 0.0 |